**Computed reaction enthalpies from bond strengths (gas phase, 298.15 K, bond dissociation enthalpies in kcal/mol, ±0.5 kcal/mol)**

OCCSCC(F)(F)F + CCl → CCSCC(F)(F)F + OCCl: ΔH -2.0 kcal/mol
  broken: C-C in OCCSCC(F)(F)F 81.1, C-Cl in CCl 83.6
  formed: C-C in CCSCC(F)(F)F 83.5, C-Cl in OCCl 83.2

CC(CCl)C1CC1 + CCl → CCC(C)C1CC1 + ClCl: ΔH 22.2 kcal/mol
  broken: C-Cl in CC(CCl)C1CC1 85.6, C-Cl in CCl 83.6
  formed: C-C in CCC(C)C1CC1 89.2, Cl-Cl in ClCl 57.8

O=C(O)c1nonc1F + Cl → Fc1nonc1Cl + O=CO: ΔH 13.4 kcal/mol
  broken: C-C in O=C(O)c1nonc1F 107.6, Cl-H in Cl 103.0
  formed: C-Cl in Fc1nonc1Cl 98.8, C-H in O=CO 98.4